## Conformers (computed, isolated molecules, atoms numbered as in the SMILES, hydrogens last, from a machine-learned potential, ±0.1 kcal/mol)

### FC(F)(F)Oc1ccnc(CCl)n1

conformer: shape | energy above the lowest (kcal/mol)
1: F1-C2-O5-C6 61°; C2-O5-C6-C7 -180°; N9-C10-C11-Cl12 91° | 0.00
2: F1-C2-O5-C6 -60°; C2-O5-C6-C7 -1°; N9-C10-C11-Cl12 89° | 1.56

### C=C(C)CC(=O)OC(=O)COC

1: C1-C2-C4-C5 112°; C2-C4-C5-O6 100°; C4-C5-O7-C8 163°; C5-O7-C8-O9 135°; O7-C8-C10-O11 -24° | 0.00
2: C1-C2-C4-C5 113°; C2-C4-C5-O6 -5°; C4-C5-O7-C8 153°; C5-O7-C8-O9 144°; O7-C8-C10-O11 -26° | 0.85
3: C1-C2-C4-C5 -104°; C2-C4-C5-O6 98°; C4-C5-O7-C8 161°; C5-O7-C8-O9 140°; O7-C8-C10-O11 -26° | 0.90
4: C1-C2-C4-C5 118°; C2-C4-C5-O6 135°; C4-C5-O7-C8 -53°; C5-O7-C8-O9 -15°; O7-C8-C10-O11 9° | 1.76
5: C1-C2-C4-C5 113°; C2-C4-C5-O6 98°; C4-C5-O7-C8 -161°; C5-O7-C8-O9 -140°; O7-C8-C10-O11 25° | 1.90

### CCOC(=O)/C=C/CN

1: C1-C2-O3-C4 -180°; C2-O3-C4-O5 0°; O3-C4-C6-C7 -180°; C6-C7-C8-N9 0°; C7-C8-N9-H19 59° | 0.00
2: C1-C2-O3-C4 83°; C2-O3-C4-O5 1°; O3-C4-C6-C7 -179°; C6-C7-C8-N9 0°; C7-C8-N9-H19 -59° | 0.08
3: C1-C2-O3-C4 179°; C2-O3-C4-O5 0°; O3-C4-C6-C7 180°; C6-C7-C8-N9 -4°; C7-C8-N9-H19 -69° | 0.17
4: C1-C2-O3-C4 -83°; C2-O3-C4-O5 -1°; O3-C4-C6-C7 178°; C6-C7-C8-N9 -5°; C7-C8-N9-H19 174° | 0.26
5: C1-C2-O3-C4 -180°; C2-O3-C4-O5 0°; O3-C4-C6-C7 -180°; C6-C7-C8-N9 118°; C7-C8-N9-H19 63° | 0.45

### CCOC(=O)/C=C\CN

1: C1-C2-O3-C4 177°; C2-O3-C4-O5 0°; O3-C4-C6-C7 -169°; C6-C7-C8-N9 -77°; C7-C8-N9-H19 65° | 0.00
2: C1-C2-O3-C4 83°; C2-O3-C4-O5 1°; O3-C4-C6-C7 167°; C6-C7-C8-N9 78°; C7-C8-N9-H19 53° | 0.07
3: C1-C2-O3-C4 -180°; C2-O3-C4-O5 0°; O3-C4-C6-C7 173°; C6-C7-C8-N9 -161°; C7-C8-N9-H19 70° | 0.18
4: C1-C2-O3-C4 -179°; C2-O3-C4-O5 0°; O3-C4-C6-C7 177°; C6-C7-C8-N9 -173°; C7-C8-N9-H19 -172° | 0.20
5: C1-C2-O3-C4 81°; C2-O3-C4-O5 1°; O3-C4-C6-C7 -175°; C6-C7-C8-N9 168°; C7-C8-N9-H19 171° | 0.30

### CC(=O)N[C@@H]1CCCC[C@@H]2CCO[C@@H]21

1: C1-C2-N4-C5 175°; C2-N4-C5-C6 -80° | 0.00
2: C1-C2-N4-C5 174°; C2-N4-C5-C6 -79° | 0.97
3: C1-C2-N4-C5 175°; C2-N4-C5-C6 -80° | 1.29
4: C1-C2-N4-C5 -170°; C2-N4-C5-C6 -148° | 1.73
5: C1-C2-N4-C5 -167°; C2-N4-C5-C6 -66°; hydrogen bond N4-H···O13 2.08 Å | 2.21

### CC(=O)N[C@@H]1CCCC[C@@H]2CCO[C@H]21

1: C1-C2-N4-C5 -170°; C2-N4-C5-C6 -75° | 0.00
2: C1-C2-N4-C5 -172°; C2-N4-C5-C6 -74° | 0.26
3: C1-C2-N4-C5 169°; C2-N4-C5-C6 62° | 1.00
4: C1-C2-N4-C5 -172°; C2-N4-C5-C6 -69° | 1.25
5: C1-C2-N4-C5 173°; C2-N4-C5-C6 61° | 1.91